Calculated positions (Å) and forces (kcal/mol/Å, ±0.2), distorted molecules. Atoms in the order of the SMILES, hydrogens last

**COCc1cccc(-c2ccc(C)cc2)c1**

Energy above the relaxed shape: 143.0 kcal/mol

atom x y z Fx Fy Fz
C1 2.987 2.589 -1.773 -41.5 34.0 -41.4
O2 3.220 2.476 -0.440 27.9 -83.6 40.7
C3 3.644 0.925 -0.183 161.5 233.2 136.2
C4 2.684 0.085 -0.424 -119.6 -144.4 -50.6
C5 3.020 -1.103 -1.135 -58.9 -21.3 12.0
C6 2.074 -2.175 -1.291 -8.5 151.8 78.9
C7 0.820 -2.026 -0.724 -96.6 9.9 -20.8
C8 0.379 -0.784 -0.184 74.5 24.8 18.5
C9 -0.931 -0.592 0.443 -37.2 23.0 -57.3
C10 -1.648 0.653 0.203 34.1 -39.4 61.5
C11 -2.843 0.937 0.800 -69.5 -130.3 20.5
C12 -3.748 -0.179 1.326 155.0 -62.9 -18.1
C13 -5.063 -0.024 1.941 42.2 113.6 -93.7
C14 -2.985 -1.586 1.432 10.0 157.8 -66.3
C15 -1.660 -1.683 0.842 -71.3 9.2 59.9
C16 1.393 0.293 -0.004 -48.8 -126.6 -39.3
H17 3.869 2.486 -2.425 -1.2 -3.7 5.4
H18 2.626 3.653 -1.842 4.3 -22.0 -13.2
H19 2.157 1.901 -2.144 21.6 17.4 6.5
H20 4.086 1.136 1.073 -41.1 -22.6 -75.9
H21 4.604 0.870 -0.630 12.4 -12.1 -23.5
H22 3.999 -1.162 -1.507 26.5 -7.2 -12.2
H23 2.206 -3.033 -1.690 40.9 -124.5 -70.0
H24 -0.152 -2.740 -0.965 71.3 28.8 16.3
H25 -1.009 1.451 0.013 17.2 34.3 -28.2
H26 -3.413 1.765 0.653 -18.4 67.7 -8.3
H27 -5.642 0.692 1.327 -1.6 -11.3 5.4
H28 -5.481 -0.886 1.973 -71.9 -125.1 12.5
H29 -4.941 0.429 2.823 3.8 32.2 84.6
H30 -3.506 -2.396 1.776 -25.2 -45.6 19.8
H31 -1.223 -2.620 1.003 20.3 -28.4 -3.6
H32 1.056 0.985 0.633 -12.1 73.5 43.9

**C=C[C@@H](C[C@@H](C=C)[C@@H]1CO1)c1ccc(Cl)cc1**

Energy above the relaxed shape: 14.7 kcal/mol

atom x y z Fx Fy Fz
C1 3.685 0.159 -0.005 -24.7 -33.4 -62.4
C2 2.774 -0.450 -0.876 -30.3 90.3 226.4
C3 1.294 -0.590 -0.386 16.9 -8.8 -28.0
C4 0.976 -0.140 1.039 10.2 1.4 -2.5
C5 -0.479 -0.388 1.448 0.0 -1.1 -1.3
C6 -0.813 -1.850 1.480 0.2 0.4 -0.1
C7 -1.797 -2.414 0.782 -0.2 -0.1 0.1
C8 -0.716 0.223 2.806 0.6 -0.1 0.4
C9 -1.947 0.943 3.117 -0.4 -0.2 -0.4
O10 -0.729 1.651 2.846 0.0 0.3 0.2
C11 0.413 0.113 -1.398 -2.3 -0.7 1.0
C12 0.499 1.496 -1.568 -0.3 0.6 0.0
C13 -0.316 2.160 -2.475 -0.1 -0.7 0.0
C14 -1.227 1.428 -3.228 0.4 0.0 0.1
Cl15 -2.245 2.247 -4.365 -0.3 0.2 -0.2
C16 -1.328 0.052 -3.087 -0.3 -0.2 -0.3
C17 -0.506 -0.595 -2.169 -0.2 0.2 -0.3
H18 4.698 0.251 -0.370 3.8 2.6 3.7
H19 3.481 0.546 0.983 -6.7 -3.5 -3.8
H20 3.008 -0.767 -1.746 36.7 -48.4 -133.7
H21 1.071 -1.659 -0.463 -3.1 0.1 1.0
H22 1.636 -0.667 1.735 -0.1 0.3 0.3
H23 1.181 0.927 1.146 0.0 0.3 0.5
H24 -1.141 0.117 0.741 -0.2 0.1 -0.4
H25 -0.194 -2.468 2.124 0.2 -0.2 0.1
H26 -2.426 -1.825 0.127 -0.1 0.2 -0.2
H27 -1.998 -3.474 0.847 -0.1 -0.2 0.1
H28 -0.169 -0.230 3.630 -0.3 0.1 -0.4
H29 -2.704 1.033 2.347 0.3 0.1 0.4
H30 -2.294 1.011 4.140 0.2 -0.1 -0.3
H31 1.216 2.062 -0.987 0.0 0.0 -0.1
H32 -0.249 3.229 -2.605 0.1 0.4 0.1
H33 -2.039 -0.500 -3.684 0.2 0.2 0.1
H34 -0.586 -1.667 -2.048 -0.1 0.0 0.1